Bond lengths and angles (computed, isolated molecules, atoms numbered as in the SMILES, hydrogens last)

COC(=O)CNc1cccc(C(C)=O)c1

| bond | length (Å) |
| --- | --- |
| C1-O2 | 1.434 |
| O2-C3 | 1.334 |
| C3=O4 | 1.205 |
| C3-C5 | 1.507 |
| C5-N6 | 1.435 |
| N6-C7 | 1.382 |
| C7:C8 | 1.405 |
| C8:C9 | 1.383 |
| C9:C10 | 1.394 |
| C10:C11 | 1.391 |
| C11-C12 | 1.495 |
| C12-C13 | 1.508 |
| C12=O14 | 1.215 |
| C11:C15 | 1.397 |
| C15:C7 | 1.393 |

| angle | value (degrees) |
| --- | --- |
| C1-O2-C3 | 114.6 |
| O2-C3-O4 | 124.4 |
| O2-C3-C5 | 111.0 |
| O4-C3-C5 | 124.6 |
| C3-C5-N6 | 109.0 |
| C5-N6-C7 | 120.5 |
| N6-C7-C8 | 119.4 |
| N6-C7-C15 | 121.9 |
| C8-C7-C15 | 118.7 |
| C7-C8-C9 | 120.6 |
| C8-C9-C10 | 120.7 |
| C9-C10-C11 | 119.1 |
| C10-C11-C12 | 121.9 |
| C10-C11-C15 | 120.4 |

NS(=O)(=O)[C@H]1CCC[C@H]1S

| bond | length (Å) |
| --- | --- |
| N1-S2 | 1.633 |
| S2=O3 | 1.430 |
| S2=O4 | 1.427 |
| S2-C5 | 1.794 |
| C5-C6 | 1.532 |
| C6-C7 | 1.537 |
| C7-C8 | 1.543 |
| C8-C9 | 1.539 |
| C9-S10 | 1.814 |
| C9-C5 | 1.539 |

| angle | value (degrees) |
| --- | --- |
| N1-S2-O3 | 107.2 |
| N1-S2-O4 | 105.9 |
| N1-S2-C5 | 106.7 |
| O3-S2-O4 | 121.2 |
| O3-S2-C5 | 107.5 |
| O4-S2-C5 | 107.6 |
| S2-C5-C6 | 110.5 |
| S2-C5-C9 | 114.5 |
| C6-C5-C9 | 102.0 |
| C5-C6-C7 | 105.2 |
| C6-C7-C8 | 106.0 |
| C7-C8-C9 | 105.8 |
| C8-C9-S10 | 114.2 |
| C8-C9-C5 | 105.7 |

COC/C=C/C=C\c1ccc(F)cc1

| bond | length (Å) |
| --- | --- |
| C1-O2 | 1.408 |
| O2-C3 | 1.405 |
| C3-C4 | 1.491 |
| C4=C5 | 1.339 |
| C5-C6 | 1.452 |
| C6=C7 | 1.347 |
| C7-C8 | 1.470 |
| C8:C9 | 1.399 |
| C9:C10 | 1.390 |
| C10:C11 | 1.382 |
| C11-F12 | 1.344 |
| C11:C13 | 1.383 |
| C13:C14 | 1.388 |
| C14:C8 | 1.399 |

| angle | value (degrees) |
| --- | --- |
| C1-O2-C3 | 111.5 |
| O2-C3-C4 | 110.5 |
| C3-C4-C5 | 124.4 |
| C4-C5-C6 | 122.3 |
| C5-C6-C7 | 127.0 |
| C6-C7-C8 | 127.6 |
| C7-C8-C9 | 122.9 |
| C7-C8-C14 | 118.9 |
| C9-C8-C14 | 118.2 |
| C8-C9-C10 | 121.1 |
| C9-C10-C11 | 118.7 |
| C10-C11-F12 | 119.0 |
| C10-C11-C13 | 122.1 |
| F12-C11-C13 | 118.9 |